## Conformers, computed (isolated molecules, atoms numbered as in the SMILES, hydrogens last, from a machine-learned potential, ±0.1 kcal/mol)

### CC(C)[C@@H]1CCCC[C@@H]1OC(=O)c1ccccc1

conformer,shape,relative energy (kcal/mol)
1,C1-C2-C4-C5 -65°; C8-C9-O10-C11 86°; C9-O10-C11-O12 0°; O10-C11-C13-C14 -177°; C2 on C4 equatorial; O10 on C9 axial,0.00
2,C1-C2-C4-C5 -62°; C8-C9-O10-C11 89°; C9-O10-C11-O12 0°; O10-C11-C13-C14 -176°; C2 on C4 equatorial; O10 on C9 axial,0.03
3,C1-C2-C4-C5 -79°; C8-C9-O10-C11 82°; C9-O10-C11-O12 1°; O10-C11-C13-C14 -178°; C2 on C4 equatorial; O10 on C9 axial,1.30
4,C1-C2-C4-C5 -82°; C8-C9-O10-C11 83°; C9-O10-C11-O12 1°; O10-C11-C13-C14 4°; C2 on C4 equatorial; O10 on C9 axial,1.32

### CC(C)[C@@H]1CCCC[C@H]1OC(=O)c1ccccc1

conformer,shape,relative energy (kcal/mol)
1,C1-C2-C4-C5 61°; C8-C9-O10-C11 -85°; C9-O10-C11-O12 -1°; O10-C11-C13-C14 -180°; C2 on C4 equatorial; O10 on C9 equatorial,0.00
2,C1-C2-C4-C5 80°; C8-C9-O10-C11 -86°; C9-O10-C11-O12 -2°; O10-C11-C13-C14 177°; C2 on C4 equatorial; O10 on C9 equatorial,0.69
3,C1-C2-C4-C5 65°; C8-C9-O10-C11 68°; C9-O10-C11-O12 -3°; O10-C11-C13-C14 -2°; C2 on C4 equatorial; O10 on C9 equatorial,2.45

### CC(C)[C@@H]1CCCC[C@@H]1SCCN[C@@]1(Cl)CSc2ccccc2C1

conformer,shape,relative energy (kcal/mol)
1,C1-C2-C4-C5 92°; C8-C9-S10-C11 163°; C9-S10-C11-C12 -58°; S10-C11-C12-N13 -55°; C11-C12-N13-C14 163°; C2 on C4 axial; S10 on C9 equatorial,0.00
2,C1-C2-C4-C5 -180°; C8-C9-S10-C11 82°; C9-S10-C11-C12 143°; S10-C11-C12-N13 -67°; C11-C12-N13-C14 167°,0.75
3,C1-C2-C4-C5 -60°; C8-C9-S10-C11 76°; C9-S10-C11-C12 -179°; S10-C11-C12-N13 -169°; C11-C12-N13-C14 106°,1.27
4,C1-C2-C4-C5 178°; C8-C9-S10-C11 72°; C9-S10-C11-C12 76°; S10-C11-C12-N13 -178°; C11-C12-N13-C14 -77°,3.74
5,C1-C2-C4-C5 -76°; C8-C9-S10-C11 153°; C9-S10-C11-C12 -138°; S10-C11-C12-N13 60°; C11-C12-N13-C14 83°,4.56